Bond dissociation enthalpies (calculated, isolated molecules, 298.15 K, some bonds left out, from a machine-learned potential, ±0.02 eV)

CC(=N)OCP(C)C:

bond	radicals formed	bond dissociation enthalpy (eV)
N-H	CC(=[N])OCP(C)C + hydrogen atom, [H]	4.255
C-H	[CH2]P(C)COC(C)=N + hydrogen atom, [H]	4.247
C-H	[CH2]C(=N)OCP(C)C + hydrogen atom, [H]	4.173
C-H	CC(=N)O[CH]P(C)C + hydrogen atom, [H]	4.110
C-C	methyl radical, [CH3] + CP(C)CO[C]=N	4.107
C-O	C[C]=N + CP(C)C[O]	3.905
C-P	C[P]COC(C)=N + methyl radical, [CH3]	3.270
C-O	CC(=N)[O] + [CH2]P(C)C	3.167
C-P	[CH2]OC(C)=N + C[P]C	3.064

CCC=[N+]=[N-]:

bond	radicals formed	bond dissociation enthalpy (eV)
C-H	[CH2]CC=[N+]=[N-] + hydrogen atom, [H]	4.409
C-H	CC[C]=[N+]=[N-] + hydrogen atom, [H]	4.128
C-C	ethyl radical, [CH2]C + [CH]=[N+]=[N-]	3.695
C-H	C[CH]C=[N+]=[N-] + hydrogen atom, [H]	3.165
C-C	methyl radical, [CH3] + [CH2]C=[N+]=[N-]	3.088

NC(=S)NF:

bond	radicals formed	bond dissociation enthalpy (eV)
N-H	[NH]C(=S)NF + hydrogen atom, [H]	4.398
N-H	NC(=S)[N]F + hydrogen atom, [H]	3.675
C-N	N[C]=S + [NH]F	3.397
F-N	[NH]C(N)=S + fluorine atom, [F]	2.616

N#Cc1ccc(F)cn1:

bond	radicals formed	bond dissociation enthalpy (eV)
C-C	[C]#N + Fc1cc[c]nc1	5.489
C-F	N#Cc1cc[c]cn1 + fluorine atom, [F]	5.446
C-H	N#Cc1c[c]c(F)cn1 + hydrogen atom, [H]	5.014
C-H	N#Cc1[c]cc(F)cn1 + hydrogen atom, [H]	4.967
C-H	N#Cc1ccc(F)[c]n1 + hydrogen atom, [H]	4.737

C=CC(N)OC(C)=N:

bond	radicals formed	bond dissociation enthalpy (eV)
C-H	[CH]=CC(N)OC(C)=N + hydrogen atom, [H]	4.851
C-H	C=[C]C(N)OC(C)=N + hydrogen atom, [H]	4.800
N-H	C=CC([NH])OC(C)=N + hydrogen atom, [H]	4.590
C-O	C=CC(N)[O] + C[C]=N	4.329
C-C	vinyl radical, [CH]=C + CC(=N)O[CH]N	4.312
C-H	[CH2]C(=N)OC(N)C=C + hydrogen atom, [H]	4.285
N-H	C=CC(N)OC(C)=[N] + hydrogen atom, [H]	4.271
C-C	C=CC(N)O[C]=N + methyl radical, [CH3]	4.067
C-H	C=C[C](N)OC(C)=N + hydrogen atom, [H]	3.636
C-N	C=C[CH]OC(C)=N + amino radical, [NH2]	3.349
C-O	C=C[CH]N + CC(=N)[O]	2.829

COOC(=O)CCCl:

bond	radicals formed	bond dissociation enthalpy (eV)
C-H	COOC(=O)C[CH]Cl + hydrogen atom, [H]	4.273
C-H	COOC(=O)[CH]CCl + hydrogen atom, [H]	4.151
C-C	[CH2]C(=O)OOC + [CH2]Cl	3.683
C-Cl	[CH2]CC(=O)OOC + chlorine atom, [Cl]	3.660
C-O	CO[O] + O=[C]CCCl	3.387
C-O	methyl radical, [CH3] + [O]OC(=O)CCCl	3.267
O-O	methoxy radical, C[O] + [O]C(=O)CCCl	1.646

O=C(CCCl)NO:

bond	radicals formed	bond dissociation enthalpy (eV)
C-H	O=C(C[CH]Cl)NO + hydrogen atom, [H]	4.276
C-H	O=C([CH]CCl)NO + hydrogen atom, [H]	4.135
N-H	O=C(CCCl)[N]O + hydrogen atom, [H]	3.729
C-Cl	[CH2]CC(=O)NO + chlorine atom, [Cl]	3.685
C-C	[CH2]C(=O)NO + [CH2]Cl	3.673
C-N	O=[C]CCCl + [NH]O	3.429
O-H	[O]NC(=O)CCCl + hydrogen atom, [H]	3.423
N-O	[NH]C(=O)CCCl + hydroxyl radical, [OH]	3.081

CCc1nc(O)co1:

bond	radicals formed	bond dissociation enthalpy (eV)
C-H	CCc1nc(O)[c]o1 + hydrogen atom, [H]	5.339
C-O	CCc1n[c]co1 + hydroxyl radical, [OH]	5.091
C-C	ethyl radical, [CH2]C + Oc1co[c]n1	4.879
C-H	[CH2]Cc1nc(O)co1 + hydrogen atom, [H]	4.441
C-H	C[CH]c1nc(O)co1 + hydrogen atom, [H]	3.688
O-H	CCc1nc([O])co1 + hydrogen atom, [H]	3.524
C-C	methyl radical, [CH3] + [CH2]c1nc(O)co1	3.292